## Bond dissociation enthalpies of NCC1CCCC1Br (calculated, gas phase, 298.15 K, some bonds left out, ±1.9 kJ/mol)

bond: radicals formed; bond dissociation enthalpy (kJ/mol)
- N-H: [NH]CC1CCCC1Br + [H] (hydrogen atom); 418
- C-H: NCC1[CH]CCC1Br + [H] (hydrogen atom); 407
- C-H: NCC1C[CH]CC1Br + [H] (hydrogen atom); 406
- C-H: NCC1CCC[C]1Br + [H] (hydrogen atom); 402
- C-H: NCC1CC[CH]C1Br + [H] (hydrogen atom); 399
- C-H: N[CH]C1CCCC1Br + [H] (hydrogen atom); 386
- C-N: [NH2] (amino radical) + [CH2]C1CCCC1Br; 363
- C-C: [CH2]N + BrC1[CH]CCC1; 322
- C-Br: NCC1[CH]CCC1 + [Br] (bromine atom); 296